**Isomers, calculated (gas phase, 298.15 K)**

C7H11NO (±0.19 kcal/mol):

isomer: relative enthalpy (kcal/mol)
O/N=C/[C@@H]1CC[C@@H]2C[C@@H]21: 0.0
O/N=C/[C@@H]1CC[C@H]2C[C@H]21: 4.0

C10H14N2 (±0.5 kcal/mol):

CCC(=N)Cc1ccc(N)cc1: 0.0
N[C@@H]1CC[C@H](c2ccncc2)C1: 1.7
Cc1ccc(C(=N)CCN)cc1: 4.1
Cc1ccc(CC(=N)CN)cc1: 4.3
CC(C)C(=N)Cc1ccncc1: 7.4
NC[C@@H]1C[C@H]1c1ccc(N)cc1: 17.3
CC[C@@H]1N[C@@H]1c1ccc(N)cc1: 18.1
NC[C@@H]1N[C@H]1Cc1ccccc1: 24.8
CN(C)[C@@H]1C[C@@H]1c1ccncc1: 32.7
CN(C)[C@@H]1N[C@H]1c1ccccc1: 32.8
CN(C)[C@H]1C=C[C@@H](CC#N)C=C1: 37.1
CN(C)[N@@]1C[C@@H]1c1ccccc1: 51.7